**Computed molecules in contact (gas phase, best geometry found, against the relaxed molecules far apart, ±0.4 kJ/mol)**

pair: binding energy (kJ/mol) | closest contact
C[C@@H]1CCN1 with Fc1ccccc1: 12.7 | H···H 2.70 Å
Nc1cnco1 with CS: 19.5 | H···S 2.63 Å
CO[SiH2]CF with F: 33.9 | O···H 1.67 Å
COCOCCl with C=O: 19.0 | H···O 2.44 Å